# Enthalpies of isomers, calculated (gas phase, 298.15 K, ±0.4 kcal/mol)

## C7H18N2

{"isomer": "C[C@H](CCN)CN(C)C", "delta_h_relative_to_the_lowest_isomer_listed_kcal_per_mol": 14.8}
{"isomer": "CN(C)CC(C)(C)CN", "delta_h_relative_to_the_lowest_isomer_listed_kcal_per_mol": 13.3}
{"isomer": "CC(C)(C)C[C@H](N)CN", "delta_h_relative_to_the_lowest_isomer_listed_kcal_per_mol": 0.0}

## C8H11NO2

{"isomer": "C=CO[C@H](/C=C\\CO)CC#N", "delta_h_relative_to_the_lowest_isomer_listed_kcal_per_mol": 30.8}
{"isomer": "CO[C@H]1CCC(=O)[C@H](C#N)C1", "delta_h_relative_to_the_lowest_isomer_listed_kcal_per_mol": 0.0}